Bond lengths and angles (computed, isolated molecules, atoms numbered as in the SMILES, hydrogens last):

C=C[C@H]1COOC[C@H](S(=O)(=O)Nc2ccc(F)nc2)C1:

bond,length (Å)
C1=C2,1.332
C2-C3,1.504
C3-C4,1.525
C4-O5,1.421
O5-O6,1.454
O6-C7,1.409
C7-C8,1.540
C8-S9,1.782
S9=O10,1.427
S9=O11,1.426
S9-N12,1.647
N12-C13,1.411
C13:C14,1.396
C14:C15,1.381
C15:C16,1.389
C16-F17,1.334
C16:N18,1.305
N18:C19,1.340
C8-C20,1.526
C20-C3,1.541
C19:C13,1.391
C1-H21,1.083
C1-H22,1.081
C2-H23,1.085
C3-H24,1.094
C4-H25,1.091
C4-H26,1.090
C7-H27,1.091
C7-H28,1.089
C8-H29,1.090
N12-H30,1.009
C14-H31,1.082
C15-H32,1.078
C19-H33,1.080
C20-H34,1.090
C20-H35,1.092

angle,value (degrees)
C1-C2-C3,124.1
C2-C3-C4,110.5
C2-C3-C20,111.6
C4-C3-C20,112.6
C3-C4-O5,112.7
C4-O5-O6,104.9
O5-O6-C7,106.9
O6-C7-C8,111.8
C7-C8-S9,106.7
C7-C8-C20,113.8
S9-C8-C20,111.9
C8-S9-O10,109.7
C8-S9-O11,106.2
C8-S9-N12,105.9

C=C[C@H]1COOC[C@@H](S(=O)(=O)Nc2ccc(F)nc2)C1:

bond,length (Å)
C1=C2,1.332
C2-C3,1.499
C3-C4,1.526
C4-O5,1.421
O5-O6,1.454
O6-C7,1.408
C7-C8,1.530
C8-S9,1.786
S9=O10,1.426
S9=O11,1.426
S9-N12,1.649
N12-C13,1.416
C13:C14,1.398
C14:C15,1.382
C15:C16,1.390
C16-F17,1.333
C16:N18,1.306
N18:C19,1.337
C8-C20,1.531
C20-C3,1.535
C19:C13,1.388
C1-H21,1.082
C1-H22,1.080
C2-H23,1.086
C3-H24,1.094
C4-H25,1.090
C4-H26,1.092
C7-H27,1.092
C7-H28,1.092
C8-H29,1.092
N12-H30,1.010
C14-H31,1.079
C15-H32,1.079
C19-H33,1.084
C20-H34,1.091
C20-H35,1.090

angle,value (degrees)
C1-C2-C3,124.4
C2-C3-C4,108.6
C2-C3-C20,110.2
C4-C3-C20,113.6
C3-C4-O5,113.8
C4-O5-O6,104.9
O5-O6-C7,106.5
O6-C7-C8,111.9
C7-C8-S9,110.0
C7-C8-C20,113.4
S9-C8-C20,109.1
C8-S9-O10,107.1
C8-S9-O11,109.3
C8-S9-N12,105.3

C=C[C@H]1CS[C@H](C(F)F)[C@H](SC)C1:

bond,length (Å)
C1=C2,1.332
C2-C3,1.499
C3-C4,1.528
C4-S5,1.807
S5-C6,1.811
C6-C7,1.514
C7-F8,1.356
C7-F9,1.363
C6-C10,1.528
C10-S11,1.825
S11-C12,1.803
C10-C13,1.528
C13-C3,1.530
C1-H14,1.082
C1-H15,1.080
C2-H16,1.087
C3-H17,1.092
C4-H18,1.089
C4-H19,1.093
C6-H20,1.094
C7-H21,1.087
C10-H22,1.091
C12-H23,1.088
C12-H24,1.088
C12-H25,1.087
C13-H26,1.097
C13-H27,1.091

angle,value (degrees)
C1-C2-C3,124.3
C2-C3-C4,109.6
C2-C3-C13,110.1
C4-C3-C13,111.2
C3-C4-S5,113.5
C4-S5-C6,96.5
S5-C6-C7,108.6
S5-C6-C10,111.9
C7-C6-C10,112.4
C6-C7-F8,109.9
C6-C7-F9,109.0
F8-C7-F9,106.8
C6-C10-S11,110.8
C6-C10-C13,111.3

C=C[C@H]1CS[C@H](C(F)F)[C@@H](SC)C1:

bond,length (Å)
C1=C2,1.332
C2-C3,1.499
C3-C4,1.525
C4-S5,1.802
S5-C6,1.819
C6-C7,1.519
C7-F8,1.359
C7-F9,1.357
C6-C10,1.530
C10-S11,1.828
S11-C12,1.801
C10-C13,1.527
C13-C3,1.530
C1-H14,1.080
C1-H15,1.082
C2-H16,1.086
C3-H17,1.093
C4-H18,1.090
C4-H19,1.093
C6-H20,1.094
C7-H21,1.087
C10-H22,1.092
C12-H23,1.088
C12-H24,1.087
C12-H25,1.088
C13-H26,1.095
C13-H27,1.091

angle,value (degrees)
C1-C2-C3,124.3
C2-C3-C4,110.1
C2-C3-C13,110.2
C4-C3-C13,110.0
C3-C4-S5,112.9
C4-S5-C6,98.3
S5-C6-C7,108.0
S5-C6-C10,111.4
C7-C6-C10,112.0
C6-C7-F8,110.5
C6-C7-F9,110.3
F8-C7-F9,107.2
C6-C10-S11,109.5
C6-C10-C13,112.3

C=C[C@H]1CS[C@@H](C(F)F)[C@H](SC)C1:

bond,length (Å)
C1=C2,1.333
C2-C3,1.502
C3-C4,1.529
C4-S5,1.810
S5-C6,1.808
C6-C7,1.518
C7-F8,1.353
C7-F9,1.365
C6-C10,1.530
C10-S11,1.821
S11-C12,1.802
C10-C13,1.530
C13-C3,1.523
C1-H14,1.080
C1-H15,1.081
C2-H16,1.086
C3-H17,1.094
C4-H18,1.092
C4-H19,1.090
C6-H20,1.091
C7-H21,1.089
C10-H22,1.091
C12-H23,1.088
C12-H24,1.088
C12-H25,1.087
C13-H26,1.091
C13-H27,1.096

angle,value (degrees)
C1-C2-C3,126.6
C2-C3-C4,108.6
C2-C3-C13,113.4
C4-C3-C13,111.1
C3-C4-S5,113.6
C4-S5-C6,99.0
S5-C6-C7,110.3
S5-C6-C10,112.6
C7-C6-C10,112.7
C6-C7-F8,109.6
C6-C7-F9,110.0
F8-C7-F9,106.7
C6-C10-S11,108.4
C6-C10-C13,113.3

C=C[C@H]1CS[C@@H](C(F)F)[C@@H](SC)C1:

bond,length (Å)
C1=C2,1.332
C2-C3,1.499
C3-C4,1.527
C4-S5,1.808
S5-C6,1.810
C6-C7,1.518
C7-F8,1.356
C7-F9,1.362
C6-C10,1.533
C10-S11,1.819
S11-C12,1.802
C10-C13,1.528
C13-C3,1.532
C1-H14,1.080
C1-H15,1.082
C2-H16,1.086
C3-H17,1.094
C4-H18,1.090
C4-H19,1.089
C6-H20,1.092
C7-H21,1.088
C10-H22,1.093
C12-H23,1.088
C12-H24,1.087
C12-H25,1.088
C13-H26,1.092
C13-H27,1.091

angle,value (degrees)
C1-C2-C3,124.5
C2-C3-C4,109.4
C2-C3-C13,110.0
C4-C3-C13,111.6
C3-C4-S5,113.5
C4-S5-C6,100.6
S5-C6-C7,113.3
S5-C6-C10,110.9
C7-C6-C10,114.9
C6-C7-F8,109.7
C6-C7-F9,111.8
F8-C7-F9,107.0
C6-C10-S11,113.4
C6-C10-C13,114.2